Enthalpies of isomers (computed, isolated molecules, 298.15 K, ±0.009 eV)

C10H13NO:

isomer,relative enthalpy (eV)
NC/C=C/COc1ccccc1,0.000
NC/C=C\COc1ccccc1,0.070

C7H10OS:

isomer,relative enthalpy (eV)
C=CCS/C=C\[C@H]1CO1,0.000
C=CCS/C=C/[C@H]1CO1,0.023

C8H9NOS:

isomer,relative enthalpy (eV)
SC/N=C/Oc1ccccc1,0.000
SC/N=C\Oc1ccccc1,0.006

C11H9FO3:

isomer,relative enthalpy (eV)
O=C[C@H](/C=C\C(=O)O)c1ccc(F)cc1,0.000
O=C[C@H](/C=C/C(=O)O)c1ccc(F)cc1,0.019